Electron affinities of radicals (calculated, gas phase, 298.15 K, ±1.9 kJ/mol):

radical	anion	electron affinity (kJ/mol)
O=NO[CH]C(=O)CF	O=NO[CH-]C(=O)CF	221
O=NOCC(=O)[CH]F	O=NOCC(=O)[CH-]F	219